Distorted molecules: computed positions (bohr) and forces (hartree/bohr, ±0.00018); atoms in the order of the SMILES, hydrogens last

C#CC(=O)/C(=C\C=C)C(C)(C)C:

Energy above the relaxed shape: 0.2173 hartree

26
positions, forces
C 2.479 -3.140 -5.430 -0.0046 -0.0673 -0.1626
C 2.686 -2.326 -3.449 0.0102 0.0602 0.1944
C 2.728 -1.252 -0.665 0.0226 0.0073 -0.1079
O 4.595 -1.472 0.574 0.0056 -0.0070 0.0255
C 0.608 0.374 -0.359 0.0163 -0.2250 0.1990
C -0.269 2.309 -1.025 0.0189 0.2074 -0.1622
C 1.462 3.524 -3.149 -0.1450 0.0336 0.0692
C 0.663 5.611 -4.159 0.0070 0.0909 -0.0548
C -1.044 -1.011 2.271 0.0370 0.0345 -0.0691
C -3.458 0.286 2.382 0.0153 0.0625 0.0969
C 0.321 -0.857 4.705 0.0929 0.0260 -0.0352
C -1.415 -3.547 1.441 -0.1181 -0.0945 -0.0174
H 2.646 -3.960 -7.286 -0.0059 0.0058 0.0094
H -1.677 3.640 -0.745 -0.0344 0.0049 0.0218
H 3.028 2.927 -3.746 0.1259 -0.0631 -0.0357
H -1.114 6.607 -3.669 0.0116 -0.0117 -0.0007
H 1.913 6.862 -5.640 -0.0316 -0.0386 0.0370
H -3.183 2.415 3.006 -0.0027 -0.0402 -0.0062
H -4.341 -0.644 4.025 -0.0138 0.0073 -0.0100
H -4.562 0.466 0.848 -0.0380 -0.0104 -0.0572
H 2.322 -1.759 4.600 -0.0346 0.0084 -0.0029
H -0.619 -1.832 6.091 -0.0271 -0.0129 0.0399
H 0.862 1.152 5.008 -0.0148 -0.0123 0.0126
H -2.636 -4.735 3.057 0.0248 0.0299 -0.0391
H -2.588 -4.057 -0.589 0.0243 0.0294 0.0564
H 0.037 -4.770 1.153 0.0582 -0.0251 -0.0010

Bond to hydrogen, length, relaxed length, force on H away from its neighbour:
C1–H13 2.036 2.008 -0.0114
C6–H14 1.958 2.045 0.0312
C7–H15 1.779 2.046 0.1440
C8–H16 2.095 2.046 -0.0156
C8–H17 2.307 2.039 -0.0618
C10–H18 2.236 2.059 -0.0403
C10–H19 2.084 2.061 -0.0053
C10–H20 1.899 2.060 0.0673
C11–H21 2.197 2.053 -0.0348
C11–H22 1.938 2.062 0.0482
C11–H23 2.103 2.061 -0.0137
C12–H24 2.348 2.060 -0.0549
C12–H25 2.399 2.062 -0.0658
C12–H26 1.920 2.061 0.0601

C=Cc1cc(Br)[nH]n1:

Energy above the relaxed shape: 0.0079 hartree

13
positions, forces
C -3.587 1.714 2.583 -0.0023 0.0213 -0.0012
C -1.778 2.525 1.044 0.0277 -0.0452 -0.0115
C 0.091 0.688 -0.122 -0.0109 0.0632 -0.0084
C 0.299 -1.889 0.038 -0.0272 -0.0449 0.0288
C 2.258 -2.503 -1.486 0.0224 -0.0218 -0.0105
Br 3.811 -5.576 -2.299 -0.0041 0.0017 0.0029
N 3.178 -0.383 -2.471 0.0094 0.0302 -0.0146
N 1.849 1.665 -1.714 -0.0067 -0.0094 0.0129
H -3.783 -0.245 3.003 -0.0035 -0.0092 0.0042
H -4.857 3.088 3.410 -0.0021 -0.0053 0.0016
H -1.433 4.431 0.529 -0.0017 0.0147 -0.0011
H -0.836 -3.243 1.159 0.0105 0.0140 -0.0113
H 4.684 -0.071 -3.635 -0.0114 -0.0094 0.0081

Bond to hydrogen, length, relaxed length, force on H away from its neighbour:
C1–H9 2.013 2.045 0.0102
C1–H10 2.046 2.038 -0.0016
C2–H11 2.004 2.046 0.0140
C4–H12 2.092 2.029 -0.0208
N7–H13 1.929 1.896 -0.0153

CC#C/C=C(/c1ccc(C)cc1)C1CC1:

Energy above the relaxed shape: 0.0996 hartree

31
positions, forces
C -6.885 -7.699 -2.296 -0.0584 0.0815 0.0335
C -5.573 -5.631 -0.984 0.0644 0.0615 0.0185
C -4.127 -3.869 -0.181 -0.1167 -0.1431 -0.0688
C -2.586 -2.333 0.977 0.0868 0.1118 0.0331
C -1.002 -0.614 -0.332 -0.0283 -0.0472 -0.0308
C 0.528 1.222 0.829 0.0275 0.0389 0.0560
C 1.147 3.592 -0.276 0.0117 -0.0253 0.0611
C 2.482 5.432 1.052 0.0289 0.0050 0.0029
C 3.531 4.992 3.528 -0.0189 0.0603 -0.0497
C 5.094 7.151 4.851 0.0030 -0.1201 0.0304
C 2.737 2.776 4.483 0.0674 -0.0111 0.1197
C 1.415 0.965 3.367 -0.0340 -0.0386 -0.0497
C -0.847 -0.713 -3.235 0.0614 -0.0669 0.0487
C 1.699 -0.976 -4.565 -0.0265 -0.0183 0.0545
C -0.008 -3.275 -4.421 0.0034 0.0706 -0.0054
H -7.056 -9.226 -1.155 -0.0013 -0.0500 0.0353
H -6.249 -8.178 -4.017 0.0323 -0.0132 -0.0602
H -8.897 -7.008 -2.583 0.0196 -0.0096 0.0008
H -2.632 -2.008 3.035 -0.0038 -0.0082 -0.0101
H 0.403 3.841 -2.007 -0.0171 0.0191 -0.0605
H 3.088 7.151 0.054 -0.0093 -0.0055 0.0042
H 4.168 8.783 4.641 -0.0298 0.0648 -0.0068
H 6.903 7.056 3.973 0.0162 0.0099 -0.0022
H 5.252 6.547 6.937 0.0005 0.0158 -0.0318
H 3.630 2.248 6.525 -0.0258 0.0126 -0.0458
H 1.164 -0.786 4.357 -0.0038 -0.0058 0.0019
H -2.244 0.192 -4.100 -0.0560 0.0362 -0.0410
H 1.952 0.046 -6.165 0.0042 0.0236 -0.0501
H 3.281 -0.889 -3.317 0.0086 -0.0040 0.0060
H -0.883 -3.766 -6.117 -0.0138 -0.0118 -0.0212
H 0.633 -4.665 -3.238 0.0076 -0.0329 0.0273

Bond to hydrogen, length, relaxed length, force on H away from its neighbour:
C1–H16 1.914 2.058 0.0611
C1–H17 1.896 2.057 0.0688
C1–H18 2.147 2.057 -0.0216
C4–H19 2.084 2.046 -0.0112
C7–H20 1.900 2.043 0.0643
C8–H21 2.078 2.047 -0.0093
C10–H22 1.888 2.058 0.0714
C10–H23 2.013 2.062 0.0151
C10–H24 2.177 2.055 -0.0348
C11–H25 2.290 2.045 -0.0538
C12–H26 2.027 2.043 0.0064
C13–H27 1.876 2.048 0.0781
C14–H28 1.915 2.040 0.0550
C14–H29 2.017 2.043 0.0103
C15–H30 1.971 2.039 0.0273
C15–H31 1.935 2.039 0.0429

O=C1OC[C@H](O)[C@H]1OC(F)(F)F:

Energy above the relaxed shape: 0.2898 hartree

17
positions, forces
O 2.095 3.477 3.859 -0.0047 -0.0098 0.0194
C 1.878 2.451 1.890 0.0793 0.0815 -0.0419
O 3.399 3.282 -0.200 -0.0181 -0.0373 0.0059
C 2.482 1.883 -2.689 0.0253 -0.0229 0.1089
C 1.041 -0.639 -1.467 -0.3114 0.4821 -0.0896
O -0.833 -0.805 -3.704 0.1059 0.1003 0.0178
C 0.073 0.812 0.869 0.0037 -0.1573 -0.0074
O -0.590 -1.027 2.695 -0.0307 -0.0637 0.0133
C -3.166 -2.355 2.365 0.1547 -0.0127 0.0796
F -2.969 -4.048 4.768 -0.0204 0.0399 -0.0915
F -3.348 -3.642 0.166 -0.0180 0.0227 0.0489
F -4.526 -0.507 2.920 -0.0810 0.0064 -0.0155
H 1.389 3.355 -3.235 -0.0506 0.0258 -0.0332
H 4.139 1.814 -3.763 0.0215 -0.0167 -0.0164
H 2.035 -1.759 -1.517 0.3131 -0.3770 0.0057
H -1.746 -2.068 -3.275 -0.0933 -0.1214 0.0295
H -1.545 1.623 0.466 -0.0752 0.0600 -0.0335

Bond to hydrogen, length, relaxed length, force on H away from its neighbour:
C4–H13 1.913 2.058 0.0582
C4–H14 1.976 2.049 0.0275
C5–H15 1.498 2.067 0.4893
O6–H16 1.616 1.815 0.1554
C7–H17 1.854 2.064 0.0991